# Bond lengths and angles, calculated (isolated molecules, atoms numbered as in the SMILES, hydrogens last)

## C#C[C@H](F)Cl

bond: length (Å)
C1#C2: 1.203
C2-C3: 1.454
C3-F4: 1.362
C3-Cl5: 1.776

angle: value (degrees)
C1-C2-C3: 178.6
C2-C3-F4: 110.5
C2-C3-Cl5: 110.7
F4-C3-Cl5: 108.6

## CC(C)(S)CC#N

bond: length (Å)
C1-C2: 1.522
C2-C3: 1.524
C2-S4: 1.827
C2-C5: 1.538
C5-C6: 1.462
C6#N7: 1.156

angle: value (degrees)
C1-C2-C3: 110.6
C1-C2-S4: 111.0
C1-C2-C5: 110.8
C3-C2-S4: 105.8
C3-C2-C5: 108.3
S4-C2-C5: 110.2
C2-C5-C6: 112.4
C5-C6-N7: 177.7